Bond lengths and angles (computed, isolated molecules, atoms numbered as in the SMILES, hydrogens last):

**C1CC[C@@]23CCC[C@@H]2N[C@H]3C1**

bond: length (Å)
C1-C2: 1.523
C2-C3: 1.525
C3-C4: 1.530
C4-C5: 1.526
C5-C6: 1.532
C6-C7: 1.535
C7-C8: 1.530
C8-N9: 1.478
N9-C10: 1.480
C10-C11: 1.518
C11-C1: 1.521
C8-C4: 1.558
C10-C4: 1.562

angle: value (degrees)
C2-C1-C11: 109.4
C1-C2-C3: 109.9
C2-C3-C4: 114.0
C3-C4-C5: 116.0
C3-C4-C8: 115.9
C3-C4-C10: 116.0
C5-C4-C8: 106.0
C5-C4-C10: 112.9
C8-C4-C10: 85.9
C4-C5-C6: 104.6
C5-C6-C7: 103.6
C6-C7-C8: 105.8
C7-C8-N9: 118.1
C7-C8-C4: 106.2

**C1CC[C@@]23CCC[C@H]2N[C@@H]3C1**

bond: length (Å)
C1-C2: 1.568
C2-C3: 1.581
C3-C4: 1.524
C4-C5: 1.534
C5-C6: 1.590
C6-C7: 1.585
C7-C8: 1.511
C8-N9: 1.492
N9-C10: 1.513
C10-C11: 1.506
C11-C1: 1.571
C8-C4: 1.517
C10-C4: 1.553

angle: value (degrees)
C2-C1-C11: 117.1
C1-C2-C3: 116.7
C2-C3-C4: 102.0
C3-C4-C5: 106.9
C3-C4-C8: 132.8
C3-C4-C10: 100.9
C5-C4-C8: 96.6
C5-C4-C10: 139.2
C8-C4-C10: 85.3
C4-C5-C6: 98.1
C5-C6-C7: 109.1
C6-C7-C8: 95.5
C7-C8-N9: 141.6
C7-C8-C4: 104.4

**C1CC[C@@]23CCC[C@H]2NCC[C@H]3C1**

bond: length (Å)
C1-C2: 1.525
C2-C3: 1.529
C3-C4: 1.537
C4-C5: 1.534
C5-C6: 1.551
C6-C7: 1.550
C7-C8: 1.519
C8-N9: 1.448
N9-C10: 1.463
C10-C11: 1.524
C11-C12: 1.537
C12-C13: 1.528
C13-C1: 1.526
C8-C4: 1.533
C12-C4: 1.533

angle: value (degrees)
C2-C1-C13: 110.8
C1-C2-C3: 111.9
C2-C3-C4: 112.1
C3-C4-C5: 109.9
C3-C4-C8: 112.5
C3-C4-C12: 110.2
C5-C4-C8: 99.4
C5-C4-C12: 116.4
C8-C4-C12: 108.1
C4-C5-C6: 104.3
C5-C6-C7: 106.2
C6-C7-C8: 102.9
C7-C8-N9: 117.7
C7-C8-C4: 104.4

**C1CC[C@@]23CCC[C@@H]2NCCC[C@H]3C1**

bond: length (Å)
C1-C2: 1.522
C2-C3: 1.524
C3-C4: 1.543
C4-C5: 1.537
C5-C6: 1.538
C6-C7: 1.545
C7-C8: 1.534
C8-N9: 1.465
N9-C10: 1.460
C10-C11: 1.532
C11-C12: 1.528
C12-C13: 1.533
C13-C14: 1.532
C14-C1: 1.522
C8-C4: 1.546
C13-C4: 1.545

angle: value (degrees)
C2-C1-C14: 110.1
C1-C2-C3: 110.2
C2-C3-C4: 114.5
C3-C4-C5: 107.7
C3-C4-C8: 109.9
C3-C4-C13: 107.8
C5-C4-C8: 101.2
C5-C4-C13: 112.8
C8-C4-C13: 117.1
C4-C5-C6: 105.4
C5-C6-C7: 105.4
C6-C7-C8: 106.1
C7-C8-N9: 108.5
C7-C8-C4: 103.4

**C1CC[C@@]23CCC[C@@H]2SC[C@@H]3C1**

bond: length (Å)
C1-C2: 1.527
C2-C3: 1.531
C3-C4: 1.530
C4-C5: 1.540
C5-C6: 1.535
C6-C7: 1.546
C7-C8: 1.533
C8-S9: 1.837
S9-C10: 1.824
C10-C11: 1.521
C11-C12: 1.521
C12-C1: 1.529
C8-C4: 1.533
C11-C4: 1.528

angle: value (degrees)
C2-C1-C12: 111.9
C1-C2-C3: 112.2
C2-C3-C4: 111.3
C3-C4-C5: 111.3
C3-C4-C8: 113.1
C3-C4-C11: 109.1
C5-C4-C8: 101.8
C5-C4-C11: 115.0
C8-C4-C11: 106.5
C4-C5-C6: 104.7
C5-C6-C7: 105.9
C6-C7-C8: 105.6
C7-C8-S9: 112.5
C7-C8-C4: 106.5

**C1CC[C@@]23CCC[C@H]2SC[C@H]3C1**

bond: length (Å)
C1-C2: 1.524
C2-C3: 1.527
C3-C4: 1.537
C4-C5: 1.531
C5-C6: 1.559
C6-C7: 1.558
C7-C8: 1.516
C8-S9: 1.806
S9-C10: 1.842
C10-C11: 1.548
C11-C12: 1.528
C12-C1: 1.526
C8-C4: 1.527
C11-C4: 1.528

angle: value (degrees)
C2-C1-C12: 110.7
C1-C2-C3: 111.2
C2-C3-C4: 111.3
C3-C4-C5: 109.6
C3-C4-C8: 113.7
C3-C4-C11: 109.9
C5-C4-C8: 99.0
C5-C4-C11: 121.1
C8-C4-C11: 103.1
C4-C5-C6: 103.4
C5-C6-C7: 106.8
C6-C7-C8: 101.1
C7-C8-S9: 124.4
C7-C8-C4: 104.5